Calculated positions (Å), relaxed molecules. Atoms in no particular order

19
C5H8F2O3S
C 0.560 0.430 1.943
F 1.583 1.374 3.798
H 0.327 -0.163 4.028
H -0.150 1.258 1.955
H -1.043 -1.741 0.073
F 2.098 -0.694 3.308
H 1.397 0.667 1.284
C 0.013 -0.187 -3.286
H -0.110 1.169 -0.448
H 0.595 0.729 -3.245
O -2.059 1.112 -2.451
H -0.447 -0.296 -4.266
C -0.530 0.188 -0.603
C -0.568 -0.798 0.301
S -1.320 -0.074 -2.134
O -1.972 -1.350 -2.094
H 0.619 -1.056 -3.047
O -0.076 -0.769 1.546
C 1.085 0.200 3.337

Bonds of each atom but hydrogen, with their lengths:
C1: H4 1.091, H7 1.091, O18 1.414, C19 1.507
F2: C19 1.356
F6: C19 1.351
C8: H10 1.086, H12 1.088, S15 1.765, H17 1.086
O11: S15 1.433
C13: H9 1.078, C14 1.338, S15 1.743
C14: H5 1.080, C13 1.338, O18 1.339
S15: C8 1.765, O11 1.433, C13 1.743, O16 1.433
O16: S15 1.433
O18: C1 1.414, C14 1.339
C19: C1 1.507, F2 1.356, H3 1.088, F6 1.351

Double bonds: O11=S15, C13=C14, S15=O16

SMILES: CS(=O)(=O)/C=C/OCC(F)F

Atoms in the order of the SMILES: C8, S15, O16, O11, C13, C14, O18, C1, C19, F2, F6

---

31
C9H20Si2
H -3.698 0.568 -0.360
C -1.706 1.505 2.000
H 1.807 0.842 -0.139
H -0.754 -0.215 -2.924
C 2.507 -0.605 1.289
H -1.735 2.983 -0.834
H 1.299 1.164 1.506
H -0.525 -2.070 -0.675
H -0.721 1.968 -1.853
C 0.343 -1.401 -0.637
C -0.907 2.272 -0.823
H 0.914 -1.895 -3.266
H 1.552 0.291 -2.504
H 2.320 -0.837 2.342
H -0.121 -0.938 1.385
H -3.060 -0.940 0.287
C 1.447 0.366 0.776
H -2.547 2.199 1.962
C 2.525 -1.883 0.503
C 1.563 -2.238 -0.355
H -2.669 -0.450 -1.362
H -0.854 2.042 2.418
Si -1.326 0.831 0.296
C -2.824 -0.084 -0.347
H 3.495 -0.140 1.255
H 3.363 -2.553 0.655
C 0.127 -0.359 0.481
H 1.658 -3.173 -0.897
Si 0.519 -0.760 -2.406
H -1.969 0.703 2.692
H -0.024 2.802 -0.463

Bonds of each atom but hydrogen, with their lengths:
C2: H18 1.091, H22 1.090, Si23 1.871, H30 1.091
C5: H14 1.094, C17 1.526, C19 1.500, H25 1.092
C10: H8 1.097, C20 1.506, C27 1.543, Si29 1.890
C11: H6 1.091, H9 1.090, Si23 1.872, H31 1.091
C17: H3 1.092, C5 1.526, H7 1.092, C27 1.535
C19: C5 1.500, C20 1.337, H26 1.084
C20: C10 1.506, C19 1.337, H28 1.085
Si23: C2 1.871, C11 1.872, C24 1.869, C27 1.887
C24: H1 1.090, H16 1.091, H21 1.090, Si23 1.869
C27: C10 1.543, H15 1.102, C17 1.535, Si23 1.887
Si29: H4 1.478, C10 1.890, H12 1.478, H13 1.477

Double bond: C19=C20

SMILES: C[Si](C)(C)[C@@H]1CCC=C[C@@H]1[SiH3]

Atoms in the order of the SMILES: C11, Si23, C2, C24, C27, C17, C5, C19, C20, C10, Si29

---

17
C6H9FO
H 1.085 -0.735 1.015
C -1.835 -1.592 0.113
H -1.812 -0.558 0.423
C -0.889 -2.099 -0.673
F 1.612 3.494 0.344
H -0.928 -3.139 -0.976
H -2.653 -2.205 0.460
H -0.253 3.179 0.995
C 0.506 2.644 0.424
C 0.278 -1.328 -1.207
H 1.288 1.413 2.089
C 0.895 1.372 1.084
O 0.320 0.016 -0.758
H 0.148 2.470 -0.587
H 1.215 -1.834 -0.951
C 0.796 0.176 0.503
H 0.227 -1.274 -2.294

Bonds of each atom but hydrogen, with their lengths:
C2: H3 1.080, C4 1.330, H7 1.079
C4: C2 1.330, H6 1.084, C10 1.497
F5: C9 1.397
C9: F5 1.397, H8 1.090, C12 1.485, H14 1.087
C10: C4 1.497, O13 1.418, H15 1.095, H17 1.090
C12: C9 1.485, H11 1.080, C16 1.333
O13: C10 1.418, C16 1.357
C16: H1 1.084, C12 1.333, O13 1.357

Double bonds: C2=C4, C12=C16

SMILES: C=CCO/C=C\CF

Atoms in the order of the SMILES: C2, C4, C10, O13, C16, C12, C9, F5

---

27
C12H11NO3
H -0.764 -1.318 -0.488
C 1.243 0.443 -1.258
C -0.166 -1.617 -1.339
C -0.479 2.662 1.269
H -0.055 2.767 -0.827
C -0.502 -2.900 -2.013
C 0.259 0.637 2.387
H -1.866 -4.544 -2.042
H 1.375 -1.206 -2.669
H 1.246 -0.799 1.147
C 0.660 0.931 0.016
C 0.759 0.165 1.183
H 0.340 0.066 3.298
N -0.894 2.384 3.675
H -0.970 3.621 1.331
C 2.139 1.191 -1.923
H -1.537 -3.880 -0.422
H 2.459 2.151 -1.544
O 0.150 -3.325 -2.945
C -1.698 -3.637 -1.473
O -1.455 3.469 3.661
C 0.035 2.179 0.074
H -2.579 -2.997 -1.520
O -0.749 1.686 4.668
C 0.836 -0.850 -1.798
C -0.355 1.879 2.406
H 2.569 0.842 -2.851

Bonds of each atom but hydrogen, with their lengths:
C2: C11 1.484, C16 1.343, C25 1.459
C3: H1 1.082, C6 1.488, C25 1.343
C4: H15 1.079, C22 1.388, C26 1.386
C6: C3 1.488, O19 1.214, C20 1.505
C7: C12 1.387, H13 1.078, C26 1.386
C11: C2 1.484, C12 1.399, C22 1.397
C12: C7 1.387, H10 1.081, C11 1.399
N14: O21 1.222, O24 1.222, C26 1.468
C16: C2 1.343, H18 1.081, H27 1.081
O19: C6 1.214
C20: C6 1.505, H8 1.084, H17 1.091, H23 1.090
O21: N14 1.222
C22: C4 1.388, H5 1.080, C11 1.397
O24: N14 1.222
C25: C2 1.459, C3 1.343, H9 1.084
C26: C4 1.386, C7 1.386, N14 1.468

Double bonds: C2=C16, C3=C25, C6=O19, N14=O21
Aromatic bonds: C4:C22, C4:C26, C7:C12, C7:C26, C11:C12, C11:C22

SMILES: C=C(/C=C/C(C)=O)c1ccc([N+](=O)[O-])cc1

Atoms in the order of the SMILES: C16, C2, C25, C3, C6, C20, O19, C11, C12, C7, C26, N14, O21, O24, C4, C22

---

27
C9H13O4P
O -1.449 0.171 2.521
C 1.271 0.230 4.057
H -1.099 2.761 0.392
P -0.156 0.500 1.922
H -0.522 3.946 1.584
H 2.033 0.701 -0.017
C -0.885 2.933 1.448
H 2.239 -0.133 -2.344
H -0.177 -2.361 -5.267
H -1.784 2.769 2.037
H 0.386 -0.111 4.589
H -1.690 -1.825 -2.077
H 2.143 -0.323 4.390
C -0.872 -1.275 -1.639
C 0.295 -1.024 -2.355
O 0.509 -1.425 -3.630
C -0.983 -0.807 -0.331
C 1.221 0.150 -0.470
O 1.135 -0.034 2.654
C 0.053 -0.097 0.264
O 0.161 2.060 1.888
H -0.731 -3.086 -3.741
H -1.883 -0.997 0.239
C 1.344 -0.310 -1.765
H -1.446 -1.558 -4.315
H 1.419 1.295 4.224
C -0.530 -2.150 -4.263

Bonds of each atom but hydrogen, with their lengths:
O1: P4 1.462
C2: H11 1.087, H13 1.085, O19 1.434, H26 1.088
P4: O1 1.462, O19 1.577, C20 1.775, O21 1.592
C7: H3 1.091, H5 1.085, H10 1.087, O21 1.432
C14: H12 1.079, C15 1.392, C17 1.394
C15: C14 1.392, O16 1.354, C24 1.399
O16: C15 1.354, C27 1.416
C17: C14 1.394, C20 1.390, H23 1.082
C18: H6 1.081, C20 1.401, C24 1.380
O19: C2 1.434, P4 1.577
C20: P4 1.775, C17 1.390, C18 1.401
O21: P4 1.592, C7 1.432
C24: H8 1.081, C15 1.399, C18 1.380
C27: H9 1.085, O16 1.416, H22 1.090, H25 1.092

Double bond: O1=P4
Aromatic bonds: C14:C15, C14:C17, C15:C24, C17:C20, C18:C20, C18:C24

SMILES: COc1ccc(P(=O)(OC)OC)cc1

Atoms in the order of the SMILES: C27, O16, C15, C24, C18, C20, P4, O1, O21, C7, O19, C2, C17, C14

---

12
C4H5ClO2
C -0.622 1.239 -0.745
Cl 0.297 1.018 -2.260
C 0.291 0.939 0.429
O -0.870 -1.221 0.823
H -0.926 2.278 -0.698
H -1.478 0.575 -0.776
C 0.261 -1.619 0.057
H 0.844 -0.554 1.905
C 0.334 -0.459 0.956
H 0.178 -1.463 -1.009
H 0.732 -2.538 0.380
O 0.959 1.806 0.940

Bonds of each atom but hydrogen, with their lengths:
C1: Cl2 1.786, C3 1.517, H5 1.084, H6 1.084
Cl2: C1 1.786
C3: C1 1.517, C9 1.495, O12 1.208
O4: C7 1.423, C9 1.431
C7: O4 1.423, C9 1.469, H10 1.081, H11 1.082
C9: C3 1.495, O4 1.431, C7 1.469, H8 1.082
O12: C3 1.208

Double bond: C3=O12

SMILES: O=C(CCl)[C@@H]1CO1

Atoms in the order of the SMILES: O12, C3, C1, Cl2, C9, C7, O4